# Calculated isomers (gas phase, 298.15 K)

## C5H7NO4 (±0.8 kJ/mol)

isomer	enthalpy above the lowest of these (kJ/mol)
O=C(O)[C@H]1C(=O)N[C@H]1CO	0.0
O=C(O)[C@H]1C(=O)N[C@@H]1CO	5.5

## C13H20N2 (±3 kJ/mol)

isomer	enthalpy above the lowest of these (kJ/mol)
CC(C)/C=C/N(C)Cc1ccc(N)cc1	72.1
NC[C@H]1CCC[C@@H](Cc2ccccc2)N1	0.0
CN(C)[C@H]1CCN(Cc2ccccc2)C1	95.1
CN(C)CN(C)/C=C/Cc1ccccc1	137.2

## C5H13O5P (±2 kJ/mol)

isomer	enthalpy above the lowest of these (kJ/mol)
C[C@H](CCCO)OP(=O)(O)O	0.0
COCCOP(=O)(OC)OC	181.0
COP(=O)(OC)OCCCO	120.8
COP(=O)(OC)OC[C@H](C)O	108.9

## C6H9ClO3 (±0.8 kJ/mol)

isomer	enthalpy above the lowest of these (kJ/mol)
O=C(/C=C(/O)CCl)CCO	30.7
O=C(/C=C(\O)CCl)CCO	0.0